Bonds broken and formed (computed, gas phase, 298.15 K, bond dissociation enthalpies in kcal/mol, ±0.4 kcal/mol):

methylcyclobutane (CC1CCC1) + hydrogen ([H][H]) → cyclobutane (C1CCC1) + methane (C)
Broken: C-C in methylcyclobutane (CC1CCC1) 90.5, H-H in hydrogen ([H][H]) 104.1
Formed: C-H in cyclobutane (C1CCC1) 99.8, C-H in methane (C) 104.7
ΔH = 194.6 - 204.5 = -9.9 kcal/mol